# Computed geometry and vibrations (gas phase, Å, at the energy minimum)

## CSc1ncnc(CC[C@H](CN)c2cccc3c[nH]nc23)n1, C15H18N6S

Frequencies (harmonic, cm-1): 19, 43, 61, 70, 82, 88, 113, 120, 150, 155, 177, 184, 203, 210, 241, 250, 284, 303, 325, 336, 383, 399, 419, 443, 480, 505, 557, 561, 578, 604, 610, 622, 673, 682, 684, 738, 757, 768, 768, 802, 815, 826, 848, 867, 891, 904, 908, 949, 972, 977, 984, 993, 1002, 1007, 1021, 1049, 1064, 1077, 1078, 1100, 1122, 1131, 1176, 1181, 1206, 1221, 1246, 1257, 1270, 1300, 1304, 1318, 1328, 1346, 1353, 1358, 1380, 1386, 1395, 1400, 1404, 1426, 1449, 1466, 1471, 1478, 1481, 1497, 1503, 1508, 1562, 1568, 1589, 1599, 1663, 1668, 2996, 3042, 3047, 3050, 3060, 3098, 3106, 3108, 3157, 3165, 3166, 3176, 3184, 3204, 3272, 3503, 3594, 3664
Zero-point energy: 203.5 kcal/mol
Entropy at 298.15 K (vibrations below 60 cm^-1 counted as 60): 605.3 J/(mol K)
Rotational constants (GHz): 0.427, 0.227, 0.219

40
C15H18N6S
C -1.63 1.86 -1.94
N -2.08 0.59 0.34
C 0.35 -0.94 -3.10
H -0.52 2.89 1.68
N -2.56 0.92 -1.97
C 0.16 -1.41 -1.80
H 3.55 -0.84 1.09
C 1.21 1.71 1.18
H 3.89 0.71 2.93
H 1.45 2.10 0.19
H 3.45 0.56 0.04
H 1.73 2.34 1.91
C -0.51 -2.61 0.14
N -0.89 2.22 -0.90
H -1.20 -3.11 -1.83
H -0.62 1.22 2.25
C 3.25 0.21 1.05
S -4.02 -0.86 -0.77
N 4.09 0.96 1.97
H 3.93 1.95 1.88
H 0.25 -1.87 2.02
C -3.96 -1.41 0.94
N 1.61 0.37 -1.74
C 0.26 -1.73 0.94
H -2.98 -1.80 1.17
H -4.20 -0.59 1.61
H -0.04 -1.25 -4.05
C 0.96 -0.55 -0.99
C -0.30 1.85 1.42
C 1.74 0.28 1.31
C -0.59 -2.46 -1.22
H -1.06 -3.41 0.62
H -1.45 2.39 -2.87
C 0.99 -0.68 0.43
H -4.72 -2.19 1.03
H 1.57 0.66 -3.73
C -2.76 0.33 -0.78
N 1.21 0.10 -2.98
C -1.13 1.52 0.22
H 1.56 -0.04 2.34

## CSc1ncnc(Cc2cnnc(C(C)C)n2)n1, C11H14N6S

Frequencies (harmonic, cm-1): 6, 18, 31, 50, 91, 112, 132, 141, 161, 188, 191, 226, 230, 262, 288, 299, 308, 357, 393, 422, 444, 461, 483, 560, 601, 618, 642, 707, 736, 762, 771, 821, 840, 892, 914, 939, 940, 948, 981, 984, 987, 991, 1007, 1009, 1016, 1084, 1110, 1138, 1148, 1172, 1196, 1211, 1259, 1265, 1304, 1325, 1345, 1357, 1358, 1383, 1400, 1410, 1425, 1440, 1443, 1468, 1472, 1481, 1495, 1499, 1509, 1524, 1565, 1582, 1592, 1599, 3036, 3038, 3060, 3062, 3081, 3116, 3118, 3119, 3126, 3152, 3158, 3164, 3194, 3202
Zero-point energy: 157.5 kcal/mol
Entropy at 298.15 K (vibrations below 60 cm^-1 counted as 60): 560.6 J/(mol K)
Rotational constants (GHz): 0.651, 0.219, 0.194

32
C11H14N6S
H 3.07 -2.44 -2.17
N -0.15 -4.27 -0.17
C 1.81 0.77 -0.37
H -1.57 3.01 2.24
H 2.73 0.22 -0.52
H 2.23 -0.82 1.79
H 2.56 -2.72 -3.85
C 0.92 0.44 0.66
H -1.18 -4.55 1.58
C 0.68 -3.42 -0.78
C -0.51 -3.89 1.04
N -0.19 1.13 0.82
H -1.64 3.65 -0.75
S 1.17 -3.89 -2.38
C -0.38 2.13 -0.07
C -1.64 2.95 0.08
N 1.14 -2.28 -0.26
C 1.16 -0.72 1.59
N 1.57 1.76 -1.21
N 0.44 2.46 -1.06
C -2.87 2.05 -0.00
H 1.66 -1.58 -2.83
N -0.14 -2.78 1.67
H -2.50 4.32 1.50
H -2.91 1.52 -0.95
H -0.74 4.37 1.46
C 0.68 -2.01 0.97
H -2.86 1.32 0.80
C 2.22 -2.51 -2.84
C -1.61 3.71 1.40
H 0.63 -0.56 2.52
H -3.78 2.65 0.09